Calculated conformers of O=C(NC1CCCC1)N[C@@]12CCCC[C@@H]1C[C@H]1OCC[C@H]1C2 (gas phase, atoms numbered as in the SMILES, hydrogens last, ±0.4 kJ/mol)

conformer,shape,energy above the lowest (kJ/mol)
1,O1-C2-N3-C4 -8°; C2-N3-C4-C5 -170°; O1-C2-N9-C10 -10°; C2-N9-C10-C11 71°; N9 on C10 equatorial; C22 on C10 axial; C16 on C15 equatorial; N9 on C10 axial; C11 on C10 equatorial; C14 on C15 axial; O18 on C17 equatorial; C20 on C21 axial,0.0
2,O1-C2-N3-C4 -172°; C2-N3-C4-C5 -80°; O1-C2-N9-C10 7°; C2-N9-C10-C11 62°; N9 on C10 equatorial; C22 on C10 axial; C16 on C15 equatorial; N9 on C10 axial; C11 on C10 equatorial; C14 on C15 axial; O18 on C17 equatorial; C20 on C21 axial,0.4
3,O1-C2-N3-C4 -12°; C2-N3-C4-C5 -71°; O1-C2-N9-C10 -11°; C2-N9-C10-C11 -59°; N9 on C10 equatorial; C22 on C10 axial; C16 on C15 equatorial; N9 on C10 axial; C11 on C10 equatorial; C14 on C15 axial; O18 on C17 equatorial; C20 on C21 axial,3.4
4,O1-C2-N3-C4 -15°; C2-N3-C4-C5 -74°; O1-C2-N9-C10 -5°; C2-N9-C10-C11 60°,14.4
5,O1-C2-N3-C4 14°; C2-N3-C4-C5 -170°; O1-C2-N9-C10 13°; C2-N9-C10-C11 52°,14.9